**Electron affinities of radicals, calculated (gas phase, 298.15 K, from a machine-learned potential, ±0.5 kcal/mol)**

| radical | anion | electron affinity (kcal/mol) |
| --- | --- | --- |
| [CH2]C(=O)OC1=CC1 | [CH2-]C(=O)OC1=CC1 | 51.9 |
| [CH2]C(=O)OC1=CC1P(C)C | [CH2-]C(=O)OC1=CC1P(C)C | 55.6 |